## Electron affinities of radicals, calculated (gas phase, 298.15 K, from a machine-learned potential, ±0.5 kcal/mol)

radical: anion, electron affinity (kcal/mol)
[CH2]C(=O)NC1CCCC(F)N1: [CH2-]C(=O)NC1CCCC(F)N1, 38.1
CC(=O)[N]C1CCCC(F)N1: CC(=O)[N-]C1CCCC(F)N1, 67.3
CN(C)C1CCCC(C([NH])=O)O1: CN(C)C1CCCC(C([NH-])=O)O1, 67.4